Bond dissociation enthalpies, computed (isolated molecules, 298.15 K, some bonds left out, from a machine-learned potential, ±0.019 eV)

COC1CC(N)OC1=O:

bond: radicals formed | bond dissociation enthalpy (eV)
N-H: COC1CC([NH])OC1=O + hydrogen atom ([H]) | 4.530
C-H: COC1[CH]C(N)OC1=O + hydrogen atom ([H]) | 4.410
C-H: [CH2]OC1CC(N)OC1=O + hydrogen atom ([H]) | 4.240
C-H: COC1C[C](N)OC1=O + hydrogen atom ([H]) | 4.217
C-N: COC1C[CH]OC1=O + amino radical ([NH2]) | 4.026
C-H: CO[C]1CC(N)OC1=O + hydrogen atom ([H]) | 3.770
C-O: methyl radical ([CH3]) + NC1CC([O])C(=O)O1 | 3.676
C-O: methoxy radical (C[O]) + NC1C[CH]C(=O)O1 | 3.474

NC(O)([SiH3])CO:

O-H: NC(O)([SiH3])C[O] + hydrogen atom ([H]) | 4.585
N-H: [NH]C(O)([SiH3])CO + hydrogen atom ([H]) | 4.250
C-O: [CH2]C(N)(O)[SiH3] + hydroxyl radical ([OH]) | 4.082
C-H: NC(O)([SiH3])[CH]O + hydrogen atom ([H]) | 3.993
Si-H: NC(O)([SiH2])CO + hydrogen atom ([H]) | 3.985
C-O: N[C]([SiH3])CO + hydroxyl radical ([OH]) | 3.742
C-N: amino radical ([NH2]) + OC[C](O)[SiH3] | 3.496
C-C: N[C](O)[SiH3] + [CH2]O | 3.363
C-Si: N[C](O)CO + [SiH3] | 3.262

O=CCC=CCO:

C-H: O=CCC=[C]CO + hydrogen atom ([H]) | 4.700
C-H: O=CC[C]=CCO + hydrogen atom ([H]) | 4.687
O-H: [O]CC=CCC=O + hydrogen atom ([H]) | 4.589
C-C: [CH]=CCC=O + [CH2]O | 4.253
C-C: [CH2]C=O + [CH]=CCO | 4.074
C-H: O=[C]CC=CCO + hydrogen atom ([H]) | 3.870
C-H: O=C[CH]C=CCO + hydrogen atom ([H]) | 3.471
C-O: [CH2]C=CCC=O + hydroxyl radical ([OH]) | 3.450
C-H: O=CCC=C[CH]O + hydrogen atom ([H]) | 3.397
C-C: formyl radical ([CH]=O) + [CH2]C=CCO | 2.977